## Calculated proton affinities (gas phase, 298.15 K, machine-learned potential, ±2 kJ/mol)

### CC(C)(C)C1CN(c2ccccc2)CCO1

| ion formed | atom | proton affinity (kJ/mol) |
| --- | --- | --- |
| CC(C)(C)C1C[NH+](c2ccccc2)CCO1 | N | 952.7 |
| CC(C)(C)C1CN(c2ccccc2)CC[OH+]1 | O | 843.6 |

### CSc1cccc(C(=O)CC(C)=O)c1

| ion formed | atom | proton affinity (kJ/mol) |
| --- | --- | --- |
| CSc1cccc(C(=[OH+])CC(C)=O)c1 | O | 899.1 |
| C[SH+]c1cccc(C(=O)CC(C)=O)c1 | S | 842.1 |

### CC(=O)N(C)COC(F)(F)F

| ion formed | atom | proton affinity (kJ/mol) |
| --- | --- | --- |
| CC(=[OH+])N(C)COC(F)(F)F | O | 867.5 |

### CCc1ccc2ccc(SC)nc2c1

| ion formed | atom | proton affinity (kJ/mol) |
| --- | --- | --- |
| CCc1ccc2ccc(SC)[nH+]c2c1 | N | 965.8 |
| CCc1ccc2ccc([SH+]C)nc2c1 | S | 846.9 |

### NC1COOC1

| ion formed | atom | proton affinity (kJ/mol) |
| --- | --- | --- |
| [NH3+]C1COOC1 | N | 879.6 |
| NC1CO[OH+]C1 | O | 759.3 |

### N#Cc1cccnc1F

| ion formed | atom | proton affinity (kJ/mol) |
| --- | --- | --- |
| N#Cc1ccc[nH+]c1F | N | 831.7 |
| [NH+]#Cc1cccnc1F | N | 782.1 |